Deprotonation enthalpies, computed (isolated molecules, 298.15 K, ±0.5 kcal/mol):

**CS(=O)(=O)c1ccc2nc(C=O)[nH]c2c1**

ion formed: atom; deprotonation enthalpy (kcal/mol)
- CS(=O)(=O)c1ccc2nc(C=O)[n-]c2c1: N; 322.9
- [CH2-]S(=O)(=O)c1ccc2nc(C=O)[nH]c2c1: C; 356.9

**c1nncc2c[nH]cc12**

- c1nncc2c[n-]cc12: N; 333.0

**CS(=O)(=O)c1nnns1**

- [CH2-]S(=O)(=O)c1nnns1: C; 345.2

**C=CC1CC(C(C)=O)CCC1=O**

- C=C[C-]1CC(C(C)=O)CCC1=O: C; 346.0
- C=CC1CC(C([CH2-])=O)CCC1=O: C; 356.2
- C=CC1C[C-](C(C)=O)CCC1=O: C; 357.3
- C=CC1CC(C(C)=O)C[CH-]C1=O: C; 359.3